Reaction enthalpies from bond strengths (calculated, isolated molecules, 298.15 K, bond dissociation enthalpies in kJ/mol, machine-learned potential, ±2 kJ/mol)

COc1cncc(C(C)=O)c1 + [H][H] -> COc1cccnc1 + CC=O; broken C-C in COc1cncc(C(C)=O)c1 410.9, H-H in [H][H] 435.4; formed C-H in COc1cccnc1 471.1, C-H in CC=O 372.9; ΔH 846.3 - 844.0 = 2.3 kJ/mol